Computed forces (±0.2 kcal/mol/Å), one bond to hydrogen stretched or pressed. Atoms in the order of the SMILES, hydrogens last

molecule,bond,relaxed length (Å),length (Å),"force on H, away from its neighbour (kcal/mol/Å)",energy above the relaxed shape (kcal/mol)
CS[C@H]1C(=O)OC[C@@H]1c1ccco1,C3–H17,1.088,0.956,148.5,8.5
C=C[C@](N)(C#N)CCC(C)=O,C2–H14,1.085,0.999,87.7,3.5
CC(=O)c1ccc(C(=O)O)cc1,C1–H13,1.090,0.959,147.4,8.5
CC(C)(C)COO,C4–H14,1.088,0.958,148.0,8.5
CN(C)[C@H]1C=C(CCl)C1,C3–H13,1.089,1.197,-61.3,3.7
CO[C@H]1CC[C@H](OC)C1=O,C5–H18,1.089,0.958,147.4,8.5
CC(=O)C/C=C(\O)C[Si](C)(C)C,C1–H13,1.090,0.960,146.6,8.4